Computed conformers (isolated molecules, atoms numbered as in the SMILES, hydrogens last, machine-learned potential, ±0.004 eV)

COC(=O)[C@@H](N)C(=O)NCCF:

{"conformer": "1", "shape": "C1-O2-C3-O4 -6°; O2-C3-C5-N6 146°; C3-C5-N6-H17 -81°; C3-C5-C7-O8 35°; C5-C7-N9-C10 177°", "delta_e_ev": 0.000}
{"conformer": "2", "shape": "C1-O2-C3-O4 -6°; O2-C3-C5-N6 145°; C3-C5-N6-H17 -82°; C3-C5-C7-O8 40°; C5-C7-N9-C10 -176°", "delta_e_ev": 0.004}
{"conformer": "3", "shape": "C1-O2-C3-O4 -6°; O2-C3-C5-N6 146°; C3-C5-N6-H17 -84°; C3-C5-C7-O8 38°; C5-C7-N9-C10 -179°", "delta_e_ev": 0.055}
{"conformer": "4", "shape": "C1-O2-C3-O4 -1°; O2-C3-C5-N6 -17°; C3-C5-N6-H17 40°; C3-C5-C7-O8 -141°; C5-C7-N9-C10 173°; hydrogen bond N9-H···O4 2.12 Å", "delta_e_ev": 0.056}

COC(=O)[C@@H]1C[C@@H](CN)CCC1=O:

{"conformer": "1", "shape": "C1-O2-C3-O4 0°; O2-C3-C5-C6 161°; C6-C7-C8-N9 -173°; C7-C8-N9-H23 71°", "delta_e_ev": 0.000}
{"conformer": "2", "shape": "C1-O2-C3-O4 -1°; O2-C3-C5-C6 165°; C6-C7-C8-N9 -58°; C7-C8-N9-H23 179°", "delta_e_ev": 0.012}
{"conformer": "3", "shape": "C1-O2-C3-O4 -1°; O2-C3-C5-C6 161°; C6-C7-C8-N9 63°; C7-C8-N9-H23 79°", "delta_e_ev": 0.025}
{"conformer": "4", "shape": "C1-O2-C3-O4 -1°; O2-C3-C5-C6 150°; C6-C7-C8-N9 -63°; C7-C8-N9-H23 72°", "delta_e_ev": 0.044}
{"conformer": "5", "shape": "C1-O2-C3-O4 -1°; O2-C3-C5-C6 157°; C6-C7-C8-N9 62°; C7-C8-N9-H23 -61°", "delta_e_ev": 0.047}

COC(=O)[C@@H]1C[C@H](CN)CCC1=O:

{"conformer": "1", "shape": "C1-O2-C3-O4 5°; O2-C3-C5-C6 -153°; C6-C7-C8-N9 174°; C7-C8-N9-H23 -71°", "delta_e_ev": 0.000}
{"conformer": "2", "shape": "C1-O2-C3-O4 4°; O2-C3-C5-C6 -155°; C6-C7-C8-N9 62°; C7-C8-N9-H23 167°", "delta_e_ev": 0.003}
{"conformer": "3", "shape": "C1-O2-C3-O4 5°; O2-C3-C5-C6 -157°; C6-C7-C8-N9 62°; C7-C8-N9-H23 -64°", "delta_e_ev": 0.017}
{"conformer": "4", "shape": "C1-O2-C3-O4 5°; O2-C3-C5-C6 -155°; C6-C7-C8-N9 175°; C7-C8-N9-H23 -56°", "delta_e_ev": 0.022}
{"conformer": "5", "shape": "C1-O2-C3-O4 5°; O2-C3-C5-C6 -155°; C6-C7-C8-N9 -63°; C7-C8-N9-H23 163°", "delta_e_ev": 0.041}

COC(=O)CCC(=O)NCCl:

{"conformer": "1", "shape": "C1-O2-C3-O4 -1°; O2-C3-C5-C6 -173°; C3-C5-C6-C7 76°; C5-C6-C7-O8 93°; C6-C7-N9-C10 167°; hydrogen bond N9-H···O4 2.06 Å", "delta_e_ev": 0.000}
{"conformer": "2", "shape": "C1-O2-C3-O4 0°; O2-C3-C5-C6 175°; C3-C5-C6-C7 -79°; C5-C6-C7-O8 -103°; C6-C7-N9-C10 176°; hydrogen bond N9-H···O4 2.10 Å", "delta_e_ev": 0.051}
{"conformer": "3", "shape": "C1-O2-C3-O4 0°; O2-C3-C5-C6 -173°; C3-C5-C6-C7 67°; C5-C6-C7-O8 28°; C6-C7-N9-C10 -170°", "delta_e_ev": 0.067}
{"conformer": "4", "shape": "C1-O2-C3-O4 -1°; O2-C3-C5-C6 177°; C3-C5-C6-C7 174°; C5-C6-C7-O8 -18°; C6-C7-N9-C10 168°", "delta_e_ev": 0.113}
{"conformer": "5", "shape": "C1-O2-C3-O4 3°; O2-C3-C5-C6 23°; C3-C5-C6-C7 62°; C5-C6-C7-O8 5°; C6-C7-N9-C10 -15°", "delta_e_ev": 0.197}

O=C(O)c1cnc(Cc2ccccc2)cn1:

{"conformer": "1", "shape": "O1-C2-O3-H17 -180°; O1-C2-C4-C5 0°; N6-C7-C8-C9 -174°; C7-C8-C9-C10 82°; hydrogen bond O3-H···N16 2.02 Å", "delta_e_ev": 0.000}
{"conformer": "2", "shape": "O1-C2-O3-H17 -180°; O1-C2-C4-C5 0°; N6-C7-C8-C9 -88°; C7-C8-C9-C10 -108°; hydrogen bond O3-H···N16 2.02 Å", "delta_e_ev": 0.002}
{"conformer": "3", "shape": "O1-C2-O3-H17 -180°; O1-C2-C4-C5 0°; N6-C7-C8-C9 89°; C7-C8-C9-C10 -75°; hydrogen bond O3-H···N16 2.02 Å", "delta_e_ev": 0.003}
{"conformer": "4", "shape": "O1-C2-O3-H17 180°; O1-C2-C4-C5 0°; N6-C7-C8-C9 118°; C7-C8-C9-C10 113°; hydrogen bond O3-H···N16 2.01 Å", "delta_e_ev": 0.009}

Cc1ccc(C[C@@](N)(C#N)OC(F)(F)F)cc1:

{"conformer": "1", "shape": "C4-C5-C6-C7 84°; C5-C6-C7-N8 55°; C6-C7-N8-H25 -56°; C6-C7-O11-C12 -163°; C7-O11-C12-F13 -39°", "delta_e_ev": 0.000}
{"conformer": "2", "shape": "C4-C5-C6-C7 90°; C5-C6-C7-N8 -178°; C6-C7-N8-H25 -57°; C6-C7-O11-C12 -159°; C7-O11-C12-F13 80°", "delta_e_ev": 0.042}
{"conformer": "3", "shape": "C4-C5-C6-C7 -94°; C5-C6-C7-N8 58°; C6-C7-N8-H25 -178°; C6-C7-O11-C12 -84°; C7-O11-C12-F13 -78°", "delta_e_ev": 0.047}
{"conformer": "4", "shape": "C4-C5-C6-C7 95°; C5-C6-C7-N8 -58°; C6-C7-N8-H25 166°; C6-C7-O11-C12 -164°; C7-O11-C12-F13 84°", "delta_e_ev": 0.062}
{"conformer": "5", "shape": "C4-C5-C6-C7 89°; C5-C6-C7-N8 -63°; C6-C7-N8-H25 179°; C6-C7-O11-C12 -162°; C7-O11-C12-F13 -158°", "delta_e_ev": 0.076}